## Computed heats of reaction (isolated molecules, 298.15 K, ±0.6 kcal/mol)

reaction	ΔH (kcal/mol)
CSC1CCNC1 + OO ⇌ CS(=O)C1CCNC1 + O	-53.3
CSC1CCNC1 + ClCl ⇌ CSC1CNC(Cl)C1 + Cl	-36.5
CSC1CCNC1 + ClCl ⇌ CSC1CCNC1Cl + Cl	-36.6
C=CCCOCCC#N + O ⇌ C=CCCOCCC(N)=O	-19.0
C=CCCOCCC#N + Br ⇌ N#CCCOCCCCBr	-17.0
C=CCCOCCC#N + BrBr ⇌ N#CCCOCCC(Br)CBr	-29.6
C=CCCOCCC#N + ClCl ⇌ C=CCCOCC(Cl)C#N + Cl	-23.1